Tautomeric equilibria (calculated, isolated molecules, 298.15 K, ±0.016 eV):

{"tautomer_a": "CC(CCS)C(=O)O", "tautomer_b": "CC(CCS)=C(O)O", "delta_h_a_to_b_ev": 1.111, "delta_g_a_to_b_ev": 1.057}
{"tautomer_a": "NC(=S)CCC(=O)O", "tautomer_b": "NC(S)=CCC(=O)O", "delta_h_a_to_b_ev": 0.670, "delta_g_a_to_b_ev": 0.644}
{"tautomer_a": "NC(=S)CCC(=O)O", "tautomer_b": "N=C(S)CC=C(O)O", "delta_h_a_to_b_ev": 1.346, "delta_g_a_to_b_ev": 1.343}
{"tautomer_a": "NC(=S)CCC(=O)O", "tautomer_b": "NC(=S)CC=C(O)O", "delta_h_a_to_b_ev": 0.988, "delta_g_a_to_b_ev": 0.994}
{"tautomer_a": "NC(=S)CCC(=O)O", "tautomer_b": "N=C(S)CCC(=O)O", "delta_h_a_to_b_ev": 0.438, "delta_g_a_to_b_ev": 0.389}